Tautomers (calculated, gas phase, 298.15 K, from a machine-learned potential, ±0.5 kcal/mol)

tautomer A: tautomer B | ΔH (A to B) (kcal/mol) | ΔG (A to B) (kcal/mol) | B at equilibrium (%)
CSc1ccc(NC(C)=O)[nH]1: C=C(O)NC1=NC(SC)=CC1 | 29.0 | 30.0 | <1
CSc1ccc(NC(C)=O)[nH]1: CSC1=CCC(N=C(C)O)=N1 | 14.0 | 14.9 | <1
CSc1ccc(NC(C)=O)[nH]1: CSC1=NC(=NC(C)=O)CC1 | 9.4 | 9.3 | <1
CSc1ccc(NC(C)=O)[nH]1: CSC1=CCC(NC(C)=O)=N1 | 8.7 | 8.6 | <1
CC(CF)OC(=O)CN(C)C: CC(CF)OC(O)=CN(C)C | 21.8 | 21.8 | <1
C=CC(Br)OC(=O)CCc1ccccc1: C=CC(Br)OC(O)=CCc1ccccc1 | 24.9 | 24.7 | <1
CC(=O)NC(O)C(=O)OCBr: CC(=O)NC(=O)C(O)OCBr | 1.4 | 2.1 | 3
CC(=O)NC(O)C(=O)OCBr: CC(O)=NC(=O)C(O)OCBr | 13.1 | 13.5 | <1
CC(=O)NC(O)C(=O)OCBr: CC(O)=NC(O)C(=O)OCBr | 13.3 | 13.8 | <1
CC(=O)NC(O)C(=O)OCBr: C=C(O)NC(=O)C(O)OCBr | 18.8 | 19.8 | <1